# Calculated geometry of COC(=O)c1cccc2onnc12, C8H6N2O3 (gas phase, Å, at the energy minimum)

Rotational constants (GHz): 1.428, 0.675, 0.459

19
COC(=O)c1cccc2onnc12 C8H6N2O3
N 1.6211 -1.3958 0.1796
C 0.2923 -1.0096 0.3228
C -0.3673 -2.0935 0.8843
H 1.6974 2.6345 -2.3497
C -2.4014 -0.9111 0.8750
H 3.1915 2.1180 -1.5154
O -0.4102 2.3985 -0.8246
C 2.1522 2.3968 -1.3920
H -3.4598 -0.8428 1.0798
O 0.5043 -3.0854 1.0745
C -1.7285 -2.0815 1.1775
N 1.7811 -2.5568 0.5910
C -1.7481 0.1956 0.3074
C -0.3935 0.1760 0.0184
H -2.2211 -2.9362 1.6137
H -2.2983 1.0973 0.0824
O 1.5179 1.2485 -0.8151
C 0.2151 1.3962 -0.5818
H 2.0554 3.2513 -0.7278